Calculated bond lengths and angles of CC/C=C\C=N\C(N)=O (gas phase, atoms numbered as in the SMILES, hydrogens last)

bond,length (Å)
C1-C2,1.528
C2-C3,1.495
C3=C4,1.343
C4-C5,1.449
C5=N6,1.282
N6-C7,1.436
C7-N8,1.350
C7=O9,1.214

angle,value (degrees)
C1-C2-C3,111.3
C2-C3-C4,127.9
C3-C4-C5,124.6
C4-C5-N6,120.3
C5-N6-C7,113.5
N6-C7-N8,109.9
N6-C7-O9,125.9
N8-C7-O9,124.2